## Reaction energies (computed, isolated molecules, 298.15 K, ±3 kJ/mol)

reaction: heat of reaction (kJ/mol)
- CC(=O)C1CCCC1S(C)(=O)=O + C#N = CC(O)(C#N)C1CCCC1S(C)(=O)=O: -52
- CC(=O)C1CCCC1S(C)(=O)=O + [H][H] = CC(O)C1CCCC1S(C)(=O)=O: -63
- CC(=O)NC1CCCC1C(=O)O + CO = COC(=O)C1CCCC1NC(C)=O + O: -9
- CC(=O)NC1CCCC1C(=O)O + ClCl = CC(=O)NC1CCC(Cl)C1C(=O)O + Cl: -124
- CC(=O)NC1CCCC1C(C)(C)C + ClCl = CC(=O)NC1CCCC1(Cl)C(C)(C)C + Cl: -139
- CC(=O)NC1CCCC1C(C)(C)C + C = CC(=O)NC1CCCC1C + CC(C)C: 15
- CC(=O)NC1CCCC1C(C)=O + CN = CN=C(C)C1CCCC1NC(C)=O + O: -1
- CC(=O)NC1CCCC1C(C)=O + ClCl = CC(=O)NC1(Cl)CCCC1C(C)=O + Cl: -129
- CC(=O)NC1CCCC1C(N)=O + C = CC(=O)NC1CCCC1C + NC=O: 56
- CC(=O)NC1CCCC1C(N)=O + O = CC(=O)NC1CCCC1C(=O)O + N: 9
- CC(=O)NC1CCCC1C1CC1 + ClCl = CC(=O)NC1CCCC1(Cl)C1CC1 + Cl: -144
- CC(=O)NC1CCCC1C1CC1 + O = CC(=O)O + NC1CCCC1C1CC1: 22
- CC(=O)NC1CCCC1C=O + O = CC(=O)NC1CCCC1C(O)O: -40
- CC(=O)NC1CCCC1C=O + C#N = CC(=O)NC1CCCC1C(O)C#N: -78
- CC(=O)NC1CCCC1CO + ClCl = CC(=O)NC1C(Cl)CCC1CO + Cl: -133
- CC(=O)NC1CCCC1CO = C=C1CCCC1NC(C)=O + O: 46